# Bonds broken and formed, calculated (gas phase, 298.15 K, bond dissociation enthalpies in kcal/mol, from a machine-learned potential, ±0.5 kcal/mol)

CC1CCN(N(C)C)C1 + OO -> CN(C)N1CCC(O)C1 + CO: ΔH -49.6 kcal/mol
  broken: C-C in CC1CCN(N(C)C)C1 87.3, O-O in OO 50.1
  formed: C-O in CN(C)N1CCC(O)C1 95.2, C-O in CO 91.8

CCC1CCN(Br)C1 + OO -> OCCC1CCN(Br)C1 + O: ΔH -61.1 kcal/mol
  broken: C-H in CCC1CCN(Br)C1 101.4, O-O in OO 50.1
  formed: C-O in OCCC1CCN(Br)C1 94.0, H-O in O 118.6